**Computed enthalpies of homolysis (isolated molecules, 298.15 K, ±3 kJ/mol)**

C#Cc1cccc(C(=O)OCOC)c1

bond,radicals formed,enthalpy of homolysis (kJ/mol)
C-O,C#Cc1cccc(C(=O)OC[O])c1 + [CH3],347
C-O,C#Cc1cccc(C(=O)O[CH2])c1 + C[O],371
C-O,C#Cc1cccc(C([O])=O)c1 + [CH2]OC,377
C-O,C#Cc1cccc([C]=O)c1 + COC[O],407
C-H,C#Cc1cccc(C(=O)OCO[CH2])c1 + [H],409
C-H,C#Cc1cccc(C(=O)O[CH]OC)c1 + [H],410
C-C,C#Cc1c[c]ccc1 + COCO[C]=O,445
C-H,C#Cc1c[c]cc(C(=O)OCOC)c1 + [H],474
C-H,C#Cc1[c]ccc(C(=O)OCOC)c1 + [H],477
C-H,C#Cc1cc[c]c(C(=O)OCOC)c1 + [H],478
C-H,C#Cc1[c]c(C(=O)OCOC)ccc1 + [H],482
C-H,[C]#Cc1cccc(C(=O)OCOC)c1 + [H],550
C-C,[C]#C + COCOC(=O)c1c[c]ccc1,584

C#Cc1cccc(C(=O)OCS(C)(=O)=O)c1

bond,radicals formed,enthalpy of homolysis (kJ/mol)
C-S,C#Cc1cccc(C(=O)O[CH2])c1 + C[S](=O)=O,280
C-S,C#Cc1cccc(C(=O)OC[S](=O)=O)c1 + [CH3],301
C-O,C#Cc1cccc(C([O])=O)c1 + [CH2]S(C)(=O)=O,368
C-H,C#Cc1cccc(C(=O)O[CH]S(C)(=O)=O)c1 + [H],414
C-O,C#Cc1cccc([C]=O)c1 + CS(=O)(=O)C[O],420
C-H,C#Cc1cccc(C(=O)OCS([CH2])(=O)=O)c1 + [H],437
C-C,C#Cc1c[c]ccc1 + CS(=O)(=O)CO[C]=O,457
C-H,C#Cc1c[c]cc(C(=O)OCS(C)(=O)=O)c1 + [H],475
C-H,C#Cc1[c]ccc(C(=O)OCS(C)(=O)=O)c1 + [H],478
C-H,C#Cc1cc[c]c(C(=O)OCS(C)(=O)=O)c1 + [H],479
C-H,C#Cc1[c]c(C(=O)OCS(C)(=O)=O)ccc1 + [H],483
C-H,[C]#Cc1cccc(C(=O)OCS(C)(=O)=O)c1 + [H],552
C-C,[C]#C + CS(=O)(=O)COC(=O)c1c[c]ccc1,584

C#Cc1cccc(C(=O)OCSC)c1

bond,radicals formed,enthalpy of homolysis (kJ/mol)
C-S,C#Cc1cccc(C(=O)O[CH2])c1 + C[S],301
C-S,C#Cc1cccc(C(=O)OC[S])c1 + [CH3],308
C-O,C#Cc1cccc(C([O])=O)c1 + [CH2]SC,340
C-H,C#Cc1cccc(C(=O)O[CH]SC)c1 + [H],394
C-H,C#Cc1cccc(C(=O)OCS[CH2])c1 + [H],400
C-O,C#Cc1cccc([C]=O)c1 + CSC[O],409
C-C,C#Cc1c[c]ccc1 + CSCO[C]=O,449
C-H,C#Cc1c[c]cc(C(=O)OCSC)c1 + [H],474
C-H,C#Cc1[c]ccc(C(=O)OCSC)c1 + [H],478
C-H,C#Cc1cc[c]c(C(=O)OCSC)c1 + [H],478
C-H,C#Cc1[c]c(C(=O)OCSC)ccc1 + [H],482
C-H,[C]#Cc1cccc(C(=O)OCSC)c1 + [H],549
C-C,[C]#C + CSCOC(=O)c1c[c]ccc1,584

C#Cc1cccc(C(=O)OCc2ccccc2)c1

bond,radicals formed,enthalpy of homolysis (kJ/mol)
C-O,C#Cc1cccc(C([O])=O)c1 + [CH2]c1ccccc1,322
C-H,C#Cc1cccc(C(=O)O[CH]c2ccccc2)c1 + [H],360
C-O,C#Cc1cccc([C]=O)c1 + [O]Cc1ccccc1,422
C-C,C#Cc1cccc(C(=O)O[CH2])c1 + [c]1ccccc1,426
C-C,C#Cc1c[c]ccc1 + O=[C]OCc1ccccc1,449
C-H,C#Cc1cccc(C(=O)OCc2c[c]ccc2)c1 + [H],471
C-H,C#Cc1cccc(C(=O)OCc2[c]cccc2)c1 + [H],472
C-H,C#Cc1cccc(C(=O)OCc2cc[c]cc2)c1 + [H],472
C-H,C#Cc1c[c]cc(C(=O)OCc2ccccc2)c1 + [H],473
C-H,C#Cc1[c]ccc(C(=O)OCc2ccccc2)c1 + [H],477
C-H,C#Cc1cc[c]c(C(=O)OCc2ccccc2)c1 + [H],477
C-H,C#Cc1[c]c(C(=O)OCc2ccccc2)ccc1 + [H],481
C-H,[C]#Cc1cccc(C(=O)OCc2ccccc2)c1 + [H],549
C-C,[C]#C + O=C(OCc1ccccc1)c1c[c]ccc1,584